# Enthalpies of isomers (computed, gas phase, 298.15 K)

## C7H12O (±0.4 kcal/mol)

| isomer | relative enthalpy (kcal/mol) |
| --- | --- |
| CC(C)[C@H]1C=COC1 | 0.0 |
| C=C[C@H]1CCCCO1 | 0.8 |
| C=CC1CCOCC1 | 2.0 |
| C#CCOCC(C)C | 33.4 |

## C6H14O2Si (±0.19 kcal/mol)

| isomer | relative enthalpy (kcal/mol) |
| --- | --- |
| C=CCC[C@H](O)[C@@H](O)[SiH3] | 0.0 |
| C=CCC[C@H](O)[C@H](O)[SiH3] | 1.3 |

## C10H18BrN5O3 (±0.3 kcal/mol)

| isomer | relative enthalpy (kcal/mol) |
| --- | --- |
| CCC(C)(C)N[C@H](Br)[C@H](OC)OC(=O)n1ncnn1 | 0.0 |
| CCC(C)(C)N[C@H](Br)[C@@H](OC)OC(=O)n1ncnn1 | 0.5 |

## C5H5NOS (±0.18 kcal/mol)

| isomer | relative enthalpy (kcal/mol) |
| --- | --- |
| C#C[C@H]1C(=O)N[C@H]1S | 0.0 |
| C#C[C@H]1C(=O)N[C@@H]1S | 0.1 |

## C7H13NO4S (±0.2 kcal/mol)

| isomer | relative enthalpy (kcal/mol) |
| --- | --- |
| COC(=O)C/C(=N\C[S@](C)=O)OC | 0.0 |
| COC(=O)C/C(=N/C[S@](C)=O)OC | 4.6 |

## C11H18N6O2S (±0.3 kcal/mol)

| isomer | relative enthalpy (kcal/mol) |
| --- | --- |
| O=C(Nc1nnsn1)N[C@H]1CCCCC[C@H](/C=N/O)C1 | 0.0 |
| O=C(Nc1nnsn1)N[C@H]1CCCCC[C@@H](/C=N/O)C1 | 2.1 |
| O=C(Nc1nnsn1)N[C@H]1CCCCC[C@H](/C=N\O)C1 | 2.3 |
| O=C(Nc1nnsn1)N[C@H]1CCCCC[C@@H](/C=N\O)C1 | 3.0 |